## Electron affinities of radicals, computed (isolated molecules, 298.15 K, ±2 kJ/mol)

{"radical": "[CH2]C(=O)Oc1ccc(C(C)(C)C)[nH]1", "anion": "[CH2-]C(=O)Oc1ccc(C(C)(C)C)[nH]1", "electron_affinity_kj_per_mol": 225}
{"radical": "CC(=O)OC1=CC=C(C(C)(C)C)[N]1", "anion": "CC(=O)Oc1ccc(C(C)(C)C)[n-]1", "electron_affinity_kj_per_mol": 234}